Distorted molecules: calculated positions (Å) and forces (eV/Å, ±0.009); atoms in the order of the SMILES, hydrogens last

**COC/C=C\OCCC(=O)O**

Energy above the relaxed shape: 3.972 eV

23
positions, forces
C 0.046 2.908 0.481 0.677 2.635 -1.863
O 0.701 1.683 0.224 -1.155 0.796 -2.986
C 1.171 1.034 1.290 -2.785 2.556 7.877
C 1.785 -0.237 1.076 6.808 6.597 0.994
C 1.201 -1.234 0.708 -3.485 -11.764 -2.563
O -0.159 -1.436 0.718 1.499 0.095 0.950
C -0.618 -2.297 -0.303 -6.424 4.483 2.998
C -0.711 -1.487 -1.495 -2.293 -0.999 -4.558
C -1.941 -0.400 -1.536 10.340 -0.415 3.591
O -2.909 -0.721 -1.982 -8.254 -1.497 -3.310
O -1.612 0.755 -0.974 1.854 1.128 0.754
H 0.793 3.618 0.980 -1.035 -0.899 -0.514
H -0.241 3.405 -0.581 0.736 -1.372 2.471
H -0.877 2.867 1.072 0.303 -0.572 0.006
H 1.678 1.801 2.048 0.182 -1.533 -1.903
H 0.211 0.893 2.128 1.836 -0.236 -2.222
H 2.893 -0.282 0.945 -0.961 0.146 0.518
H 1.811 -2.314 0.510 -1.562 3.069 0.260
H -0.257 -3.196 -0.410 3.118 -4.588 -0.242
H -1.744 -2.527 0.105 2.373 0.409 -1.155
H -1.007 -2.256 -2.348 0.364 1.606 1.379
H 0.240 -1.122 -1.845 0.462 0.558 0.231
H -0.610 0.795 -0.662 -2.597 -0.206 -0.713

**Cc1ccc(C[C@H](Br)C(C)(C)C)cc1**

Energy above the relaxed shape: 6.861 eV

33
positions, forces
C 0.102 -0.913 -5.218 -0.252 -0.917 0.251
C -0.228 -0.730 -3.661 10.163 10.172 -15.299
C 0.291 0.453 -3.247 -1.413 -1.645 4.336
C 0.094 0.598 -1.890 3.389 7.313 -0.040
C -0.646 -0.115 -1.068 -1.405 -4.614 2.182
C -0.839 0.130 0.453 -0.855 1.205 -1.581
C 0.352 -0.132 1.372 1.742 2.648 -5.984
Br 0.869 -1.956 1.262 -0.252 -0.956 0.277
C 0.346 0.575 2.632 -0.478 -8.745 3.340
C -0.892 -0.042 3.399 7.765 -1.235 3.051
C 0.177 1.909 2.643 2.084 8.583 -3.565
C 1.648 0.046 3.282 1.459 10.588 0.221
C -1.070 -1.301 -1.702 -2.734 0.028 3.719
C -0.866 -1.470 -3.028 -10.184 -15.298 7.323
H -0.237 -0.051 -5.870 0.453 -1.042 0.919
H 1.136 -1.254 -5.496 -0.436 1.146 0.808
H -0.390 -1.830 -5.493 -0.942 -0.134 -0.536
H 0.807 1.109 -3.811 1.575 1.877 -1.713
H 0.526 1.578 -1.436 -0.551 -1.482 -0.664
H -1.616 -0.531 0.812 -0.720 0.223 -0.173
H -1.168 1.245 0.443 0.481 -1.859 0.720
H 1.199 0.339 0.748 -0.731 -0.536 0.956
H -0.818 0.401 4.358 -0.126 0.348 1.299
H -1.741 0.194 3.059 -6.399 1.421 -3.145
H -0.666 -1.080 3.542 -0.604 -0.685 -0.140
H 0.432 2.506 3.504 -0.689 -0.520 1.001
H 1.029 2.425 1.975 -1.401 -1.006 0.637
H -0.728 2.275 2.132 0.148 -0.141 0.696
H 1.752 0.672 4.271 -0.138 -0.902 -1.415
H 1.727 -0.845 3.609 0.382 -6.414 1.280
H 2.574 0.498 2.678 -1.858 -1.555 1.016
H -1.776 -2.017 -1.190 1.108 0.787 -0.302
H -1.329 -2.589 -3.410 1.417 3.344 0.523

**Nc1ccc(CCCC(=O)O)cc1**

Energy above the relaxed shape: 1.579 eV

26
positions, forces
N -2.653 -3.247 0.469 0.033 0.034 0.025
C -2.043 -2.031 0.139 -0.034 -0.031 0.017
C -2.437 -0.847 0.764 0.009 0.029 0.002
C -1.790 0.347 0.477 -0.025 -0.009 0.013
C -0.735 0.406 -0.435 0.007 -0.027 -0.009
C -0.014 1.698 -0.702 0.011 0.025 0.000
C 0.876 2.134 0.466 -0.099 -0.001 0.198
C 1.943 1.115 0.829 -1.191 1.096 0.030
C 3.013 0.976 -0.216 -3.087 1.195 1.879
O 3.149 1.669 -1.192 1.087 -0.844 -0.154
O 3.658 -0.038 0.279 6.465 -1.048 -5.728
C -0.351 -0.783 -1.051 -0.015 0.041 0.016
C -0.990 -1.986 -0.772 0.020 -0.008 -0.019
H -3.596 -3.152 0.806 -0.016 -0.002 -0.003
H -2.598 -3.942 -0.256 -0.005 -0.020 -0.024
H -3.252 -0.864 1.476 0.010 -0.001 -0.010
H -2.118 1.254 0.972 0.008 -0.006 -0.009
H 0.597 1.599 -1.599 0.001 -0.009 -0.005
H -0.738 2.491 -0.898 -0.010 -0.002 -0.008
H 1.354 3.083 0.218 -0.004 0.000 -0.003
H 0.254 2.304 1.347 -0.056 0.044 -0.018
H 2.449 1.389 1.757 -0.055 0.056 -0.030
H 1.511 0.128 1.001 -0.053 0.078 -0.026
H 4.520 -0.040 -0.633 -2.999 -0.579 3.865
H 0.460 -0.769 -1.769 0.003 -0.003 0.001
H -0.669 -2.895 -1.265 -0.001 -0.010 0.000